Calculated bond dissociation enthalpy by substituent (gas phase, 298.15 K, from a machine-learned potential, ±2 kJ/mol)

| substituent | molecule | product | bond dissociation enthalpy (kJ/mol) |
| --- | --- | --- | --- |
| methylthio | CSCNC(=O)NCN(C)C | CS[CH]NC(=O)NCN(C)C + [H] | 390.8 |
| methoxy | COCNC(=O)NCN(C)C | CO[CH]NC(=O)NCN(C)C + [H] | 410.1 |
| chloro | CN(C)CNC(=O)NCCl | CN(C)CNC(=O)N[CH]Cl + [H] | 396.9 |
| hydroxymethyl | CN(C)CNC(=O)NCCO | CN(C)CNC(=O)N[CH]CO + [H] | 392.4 |
| bromo | CN(C)CNC(=O)NCBr | CN(C)CNC(=O)N[CH]Br + [H] | 403.1 |
| cyclopropyl | CN(C)CNC(=O)NCC1CC1 | CN(C)CNC(=O)N[CH]C1CC1 + [H] | 395.1 |
| phenyl | CN(C)CNC(=O)NCc1ccccc1 | CN(C)CNC(=O)N[CH]c1ccccc1 + [H] | 335.8 |
| cyano | CN(C)CNC(=O)NCC#N | CN(C)CNC(=O)N[CH]C#N + [H] | 363.8 |